Reaction energies, computed (gas phase, 298.15 K, machine-learned potential, ±0.03 eV):

reaction	type	heat of reaction (eV)
CC(C)(C)C1CCC(C(=O)O)CC1 + C → CC1CCC(C(C)(C)C)CC1 + O=CO	exchange of groups with methane	0.394
CC(C)(C)C1CCC(C(=O)O)CC1 + C → CC + CC(C)C1CCC(C(=O)O)CC1	exchange of groups with methane	0.167
CC(C)(C)C1CCC(C(=O)O)CC1 + ClCl → CC(C)(CCl)C1CCC(C(=O)O)CC1 + Cl	chlorination of a saturated carbon	-1.267
CC(C)(C)C1CCC(C(=O)O)CC1 + ClCl → CC(C)(C)C1CCC(C(=O)O)CC1Cl + Cl	chlorination of a saturated carbon	-1.330
CC(C)(C)C1CCC(C(F)(F)F)CC1 + C → CC1CCC(C(C)(C)C)CC1 + FC(F)F	exchange of groups with methane	0.435
CC(C)(C)C1CCC(C(F)(F)F)CC1 + ClCl → CC(C)(C)C1CCC(C(F)(F)F)C(Cl)C1 + Cl	chlorination of a saturated carbon	-1.228
CC(C)(C)C1CCC(C(F)(F)F)CC1 + ClCl → CC(C)(CCl)C1CCC(C(F)(F)F)CC1 + Cl	chlorination of a saturated carbon	-1.261
CC(C)(C)C1CCC(C(F)(F)F)CC1 + C → CC(C)C + CC1CCC(C(F)(F)F)CC1	exchange of groups with methane	0.077